Calculated electron affinities of radicals (gas phase, 298.15 K, ±2 kJ/mol):

radical: anion, electron affinity (kJ/mol)
[CH2]C(=O)CC(O)C=O: [CH2-]C(=O)CC(O)C=O, 251.3
CC(=O)[CH]C(O)C=O: CC(=O)[CH-]C(O)C=O, 249.0
CC(=O)C[C](O)C=O: CC(=O)C[C-](O)C=O, 173.8
CC(=O)CC([O])C=O: CC(=O)CC([O-])C=O, 271.4
[CH2]C(=O)CC(O)CC(=O)CCc1ccccc1: [CH2-]C(=O)CC(O)CC(=O)CCc1ccccc1, 250.9
CC(=O)[CH]C(O)CC(=O)CCc1ccccc1: CC(=O)[CH-]C(O)CC(=O)CCc1ccccc1, 246.4
CC(=O)CC([O])CC(=O)CCc1ccccc1: CC(=O)CC([O-])CC(=O)CCc1ccccc1, 281.4
CC(=O)CC(O)[CH]C(=O)CCc1ccccc1: CC(=O)CC(O)[CH-]C(=O)CCc1ccccc1, 251.5
CC(=O)CC(O)CC(=O)[CH]Cc1ccccc1: CC(=O)CC(O)CC(=O)[CH-]Cc1ccccc1, 246.6
[CH2]C(=O)CC(O)F: [CH2-]C(=O)CC(O)F, 250.6
CC(=O)[CH]C(O)F: CC(=O)[CH-]C(O)F, 260.6
CC(=O)CC([O])F: CC(=O)CC([O-])F, 301.2
[CH2]C(=O)CC(O)NC(C)=O: [CH2-]C(=O)CC(O)NC(C)=O, 251.3
CC(=O)[CH]C(O)NC(C)=O: CC(=O)[CH-]C(O)NC(C)=O, 254.8
CC(=O)CC([O])NC(C)=O: CC(=O)CC([O-])NC(C)=O, 288.2
CC(=O)CC(O)[N]C(C)=O: CC(=O)CC(O)[N-]C(C)=O, 314.2
[CH2]C(=O)NC(O)CC(C)=O: [CH2-]C(=O)NC(O)CC(C)=O, 195.3
[CH2]C(=O)CC(O)O: [CH2-]C(=O)CC(O)O, 244.3
CC(=O)[CH]C(O)O: CC(=O)[CH-]C(O)O, 243.7
CC(=O)CC([O])O: CC(=O)CC([O-])O, 277.6
[CH2]C(=O)CC(O)OC(C)=O: [CH2-]C(=O)CC(O)OC(C)=O, 244.1
CC(=O)[CH]C(O)OC(C)=O: CC(=O)[CH-]C(O)OC(C)=O, 260.8
[CH2]C(=O)OC(O)CC(C)=O: [CH2-]C(=O)OC(O)CC(C)=O, 228.0